A relaxed molecule: calculated positions (Å); atoms in the order of the SMILES, hydrogens last

{"atoms": ["C", "C", "C", "C", "C", "C", "N", "C", "C", "C", "C", "N", "H", "H", "H", "H", "H", "H", "H", "H"],
 "positions": [[4.641, -0.744, 1.2], [3.635, -0.836, 0.546], [2.409, -0.943, -0.238], [1.25, -0.131, 0.285], [1.342, 0.731, 1.369], [0.186, 1.414, 1.719], [-0.967, 1.267, 1.07], [-0.947, 0.407, 0.042], [-2.18, 0.215, -0.667], [-3.221, 0.045, -1.253], [-4.482, -0.162, -1.952], [0.107, -0.297, -0.384], [5.535, -0.674, 1.769], [2.597, -0.632, -1.267], [2.088, -1.984, -0.291], [2.266, 0.859, 1.909], [0.179, 2.106, 2.551], [-4.441, -1.063, -2.56], [-4.698, 0.682, -2.605], [-5.3, -0.261, -1.241]]}

Bonds of each atom but hydrogen, with their lengths:
C1: C2 1.203, H13 1.062
C2: C1 1.203, C3 1.459
C3: C2 1.459, C4 1.509, H14 1.091, H15 1.091
C4: C3 1.509, C5 1.388, N12 1.335
C5: C4 1.388, C6 1.388, H16 1.078
C6: C5 1.388, N7 1.331, H17 1.082
N7: C6 1.331, C8 1.340
C8: N7 1.340, C9 1.435, N12 1.337
C9: C8 1.435, C10 1.207
C10: C9 1.207, C11 1.457
C11: C10 1.457, H18 1.088, H19 1.089, H20 1.088
N12: C4 1.335, C8 1.337

Triple bonds: C1#C2, C9#C10
Aromatic bonds: C4:C5, C4:N12, C5:C6, C6:N7, N7:C8, C8:N12

SMILES: C#CCc1ccnc(C#CC)n1